Computed bond lengths and angles (gas phase, atoms numbered as in the SMILES, hydrogens last):

NC(=O)C1CCCCCCC1:

bond: length (Å)
- N1-C2: 1.362
- C2=O3: 1.217
- C2-C4: 1.520
- C4-C5: 1.538
- C5-C6: 1.536
- C6-C7: 1.529
- C7-C8: 1.529
- C8-C9: 1.536
- C9-C10: 1.529
- C10-C11: 1.524
- C11-C4: 1.534

angle: value (degrees)
- N1-C2-O3: 121.7
- N1-C2-C4: 115.3
- O3-C2-C4: 123.0
- C2-C4-C5: 109.4
- C2-C4-C11: 107.0
- C5-C4-C11: 115.9
- C4-C5-C6: 116.5
- C5-C6-C7: 115.4
- C6-C7-C8: 118.3
- C7-C8-C9: 115.3
- C8-C9-C10: 114.7
- C9-C10-C11: 116.9
- C10-C11-C4: 116.0

NC(=O)c1cccc(C(=O)NCF)c1:

bond: length (Å)
- N1-C2: 1.362
- C2=O3: 1.216
- C2-C4: 1.499
- C4:C5: 1.395
- C5:C6: 1.387
- C6:C7: 1.392
- C7:C8: 1.393
- C8-C9: 1.495
- C9=O10: 1.215
- C9-N11: 1.372
- N11-C12: 1.415
- C12-F13: 1.388
- C8:C14: 1.394
- C14:C4: 1.390

angle: value (degrees)
- N1-C2-O3: 122.3
- N1-C2-C4: 116.2
- O3-C2-C4: 121.5
- C2-C4-C5: 117.4
- C2-C4-C14: 123.0
- C5-C4-C14: 119.6
- C4-C5-C6: 120.1
- C5-C6-C7: 120.1
- C6-C7-C8: 120.0
- C7-C8-C9: 123.5
- C7-C8-C14: 119.6
- C9-C8-C14: 116.9
- C8-C9-O10: 121.8
- C8-C9-N11: 115.9

N#Cc1ccc([C@@H]2CC[C@H](N)C2)cc1:

bond: length (Å)
- N1#C2: 1.159
- C2-C3: 1.434
- C3:C4: 1.398
- C4:C5: 1.385
- C5:C6: 1.399
- C6-C7: 1.504
- C7-C8: 1.544
- C8-C9: 1.525
- C9-C10: 1.526
- C10-N11: 1.467
- C10-C12: 1.533
- C6:C13: 1.393
- C13:C14: 1.389
- C14:C3: 1.394
- C12-C7: 1.556

angle: value (degrees)
- N1-C2-C3: 179.8
- C2-C3-C4: 120.1
- C2-C3-C14: 119.9
- C4-C3-C14: 120.0
- C3-C4-C5: 119.8
- C4-C5-C6: 120.8
- C5-C6-C7: 120.3
- C5-C6-C13: 118.7
- C7-C6-C13: 121.0
- C6-C7-C8: 113.1
- C6-C7-C12: 114.3
- C8-C7-C12: 104.9
- C7-C8-C9: 104.0
- C8-C9-C10: 103.2

CC(C)[C@@H]1C[C@@H](C(F)(F)F)[C@@H]1C#N:

bond: length (Å)
- C1-C2: 1.524
- C2-C3: 1.524
- C2-C4: 1.515
- C4-C5: 1.546
- C5-C6: 1.543
- C6-C7: 1.501
- C7-F8: 1.338
- C7-F9: 1.342
- C7-F10: 1.336
- C6-C11: 1.556
- C11-C12: 1.456
- C12#N13: 1.157
- C11-C4: 1.566

angle: value (degrees)
- C1-C2-C3: 111.1
- C1-C2-C4: 110.7
- C3-C2-C4: 109.8
- C2-C4-C5: 118.6
- C2-C4-C11: 119.2
- C5-C4-C11: 89.0
- C4-C5-C6: 89.8
- C5-C6-C7: 114.2
- C5-C6-C11: 89.5
- C7-C6-C11: 112.6
- C6-C7-F8: 111.4
- C6-C7-F9: 112.4
- C6-C7-F10: 111.1
- F8-C7-F9: 107.0

CO/N=C/c1nccnc1C(F)F:

bond: length (Å)
- C1-O2: 1.423
- O2-N3: 1.380
- N3=C4: 1.278
- C4-C5: 1.467
- C5:N6: 1.339
- N6:C7: 1.329
- C7:C8: 1.387
- C8:N9: 1.332
- N9:C10: 1.327
- C10-C11: 1.516
- C11-F12: 1.362
- C11-F13: 1.346
- C10:C5: 1.409

angle: value (degrees)
- C1-O2-N3: 108.5
- O2-N3-C4: 110.9
- N3-C4-C5: 122.1
- C4-C5-N6: 112.9
- C4-C5-C10: 126.6
- N6-C5-C10: 120.5
- C5-N6-C7: 117.4
- N6-C7-C8: 121.7
- C7-C8-N9: 121.6
- C8-N9-C10: 117.3
- N9-C10-C11: 116.1
- N9-C10-C5: 121.5
- C11-C10-C5: 122.4
- C10-C11-F12: 108.5

COc1ccc([C@@H]2CCC=C2OC(F)(F)F)cc1:

bond: length (Å)
- C1-O2: 1.414
- O2-C3: 1.360
- C3:C4: 1.391
- C4:C5: 1.395
- C5:C6: 1.389
- C6-C7: 1.514
- C7-C8: 1.547
- C8-C9: 1.542
- C9-C10: 1.505
- C10=C11: 1.331
- C11-O12: 1.382
- O12-C13: 1.347
- C13-F14: 1.319
- C13-F15: 1.334
- C13-F16: 1.333
- C6:C17: 1.398
- C17:C18: 1.384
- C18:C3: 1.396
- C11-C7: 1.499

angle: value (degrees)
- C1-O2-C3: 116.8
- O2-C3-C4: 124.5
- O2-C3-C18: 115.9
- C4-C3-C18: 119.6
- C3-C4-C5: 119.6
- C4-C5-C6: 121.5
- C5-C6-C7: 121.9
- C5-C6-C17: 118.0
- C7-C6-C17: 120.0
- C6-C7-C8: 113.9
- C6-C7-C11: 112.4
- C8-C7-C11: 100.8
- C7-C8-C9: 105.8
- C8-C9-C10: 103.4